Conformers (computed, gas phase, atoms numbered as in the SMILES, hydrogens last, ±0.004 eV)

CC(C)[C@H]1CC[C@H](CCO)C1:

conformer: shape | relative energy (eV)
- 1: C1-C2-C4-C5 179°; C6-C7-C8-C9 178°; C7-C8-C9-O10 -62°; C8-C9-O10-H29 180° | 0.000
- 2: C1-C2-C4-C5 -180°; C6-C7-C8-C9 60°; C7-C8-C9-O10 61°; C8-C9-O10-H29 179° | 0.003
- 3: C1-C2-C4-C5 56°; C6-C7-C8-C9 178°; C7-C8-C9-O10 -64°; C8-C9-O10-H29 65° | 0.010
- 4: C1-C2-C4-C5 62°; C6-C7-C8-C9 -179°; C7-C8-C9-O10 -60°; C8-C9-O10-H29 -179° | 0.032
- 5: C1-C2-C4-C5 -176°; C6-C7-C8-C9 -178°; C7-C8-C9-O10 -60°; C8-C9-O10-H29 179° | 0.043

CC(C)[C@H]1CC[C@@H](CCO)C1:

- 1: C1-C2-C4-C5 60°; C6-C7-C8-C9 -61°; C7-C8-C9-O10 -62°; C8-C9-O10-H29 -180° | 0.000
- 2: C1-C2-C4-C5 59°; C6-C7-C8-C9 180°; C7-C8-C9-O10 61°; C8-C9-O10-H29 179° | 0.004
- 3: C1-C2-C4-C5 60°; C6-C7-C8-C9 -61°; C7-C8-C9-O10 -63°; C8-C9-O10-H29 67° | 0.010
- 4: C1-C2-C4-C5 59°; C6-C7-C8-C9 179°; C7-C8-C9-O10 63°; C8-C9-O10-H29 -64° | 0.014
- 5: C1-C2-C4-C5 60°; C6-C7-C8-C9 -178°; C7-C8-C9-O10 179°; C8-C9-O10-H29 -59° | 0.016

CC(C)[C@H]1CC[C@@H](CN)C1:

- 1: C1-C2-C4-C5 59°; C6-C7-C8-N9 -177°; C7-C8-N9-H26 178° | 0.000
- 2: C1-C2-C4-C5 60°; C6-C7-C8-N9 -179°; C7-C8-N9-H26 58° | 0.006
- 3: C1-C2-C4-C5 -177°; C6-C7-C8-N9 -62°; C7-C8-N9-H26 178° | 0.016
- 4: C1-C2-C4-C5 -64°; C6-C7-C8-N9 -179°; C7-C8-N9-H26 -67° | 0.053
- 5: C1-C2-C4-C5 60°; C6-C7-C8-N9 -177°; C7-C8-N9-H26 -65° | 0.058

CC(C)[C@H]1CC[C@@H](CO)C1:

- 1: C1-C2-C4-C5 -177°; C6-C7-C8-O9 -177°; C7-C8-O9-H26 -62° | 0.000
- 2: C1-C2-C4-C5 59°; C6-C7-C8-O9 -179°; C7-C8-O9-H26 -180° | 0.005
- 3: C1-C2-C4-C5 59°; C6-C7-C8-O9 -63°; C7-C8-O9-H26 179° | 0.011
- 4: C1-C2-C4-C5 -65°; C6-C7-C8-O9 -180°; C7-C8-O9-H26 -60° | 0.055
- 5: C1-C2-C4-C5 -64°; C6-C7-C8-O9 -177°; C7-C8-O9-H26 -62° | 0.058

CC(C)[C@H]1CC[C@H](Cl)C1:

conformer: shape; relative energy (eV)
- 1: C1-C2-C4-C5 -176°; 0.000
- 2: C1-C2-C4-C5 175°; 0.039
- 3: C1-C2-C4-C5 180°; 0.040
- 4: C1-C2-C4-C5 62°; 0.066
- 5: C1-C2-C4-C5 -68°; 0.068

CC(C)[C@H]1CC[C@@H](Cl)C1:

- 1: C1-C2-C4-C5 56°; 0.000
- 2: C1-C2-C4-C5 60°; 0.010
- 3: C1-C2-C4-C5 64°; 0.038
- 4: C1-C2-C4-C5 171°; 0.057
- 5: C1-C2-C4-C5 -64°; 0.065